Calculated conformers (gas phase, atoms numbered as in the SMILES, hydrogens last, from a machine-learned potential, ±0.1 kcal/mol)

Cc1ccc(COCOCC(N)=O)cc1:

conformer,shape,energy above the lowest (kcal/mol)
1,C4-C5-C6-O7 -54°; C5-C6-O7-C8 -66°; C6-O7-C8-O9 -66°; O7-C8-O9-C10 -69°; C8-O9-C10-C11 -90°,0.00
2,C4-C5-C6-O7 -61°; C5-C6-O7-C8 -89°; C6-O7-C8-O9 61°; O7-C8-O9-C10 65°; C8-O9-C10-C11 97°,0.43
3,C4-C5-C6-O7 -130°; C5-C6-O7-C8 71°; C6-O7-C8-O9 -157°; O7-C8-O9-C10 69°; C8-O9-C10-C11 -94°,0.72
4,C4-C5-C6-O7 -2°; C5-C6-O7-C8 -180°; C6-O7-C8-O9 -69°; O7-C8-O9-C10 -69°; C8-O9-C10-C11 -87°,1.15
5,C4-C5-C6-O7 41°; C5-C6-O7-C8 82°; C6-O7-C8-O9 -71°; O7-C8-O9-C10 170°; C8-O9-C10-C11 -166°,1.19

C#Cc1cc(S)[nH]n1:

conformer,shape,energy above the lowest (kcal/mol)
1,C4-C5-S6-H11 -93°,0.00
2,C4-C5-S6-H11 -180°,2.51